Bond strengths (computed, isolated molecules, 298.15 K, ±0.02 eV):

**OCc1cccc(O)c1**

bond  radicals formed                             bond dissociation enthalpy (eV)
C-O   hydroxyl radical ([OH]) + [CH2]c1cccc(O)c1  3.537
C-H   O[CH]c1cccc(O)c1 + hydrogen atom ([H])      3.632
O-H   [O]c1cccc(CO)c1 + hydrogen atom ([H])       3.805
C-C   [CH2]O + Oc1c[c]ccc1                        4.309
O-H   [O]Cc1cccc(O)c1 + hydrogen atom ([H])       4.552
C-O   OCc1c[c]ccc1 + hydroxyl radical ([OH])      4.841
C-H   OCc1c[c]cc(O)c1 + hydrogen atom ([H])       4.886
C-H   OCc1[c]ccc(O)c1 + hydrogen atom ([H])       4.932
C-H   OCc1cc[c]c(O)c1 + hydrogen atom ([H])       4.936
C-H   OCc1[c]c(O)ccc1 + hydrogen atom ([H])       4.951

**Oc1cccc(-c2ccccc2)c1**

bond  radicals formed                                  bond dissociation enthalpy (eV)
O-H   [O]c1cccc(-c2ccccc2)c1 + hydrogen atom ([H])     3.806
C-O   hydroxyl radical ([OH]) + [c]1cccc(-c2ccccc2)c1  4.830
C-H   Oc1cccc(-c2[c]cccc2)c1 + hydrogen atom ([H])     4.873
C-H   Oc1cccc(-c2c[c]ccc2)c1 + hydrogen atom ([H])     4.882
C-H   Oc1c[c]cc(-c2ccccc2)c1 + hydrogen atom ([H])     4.886
C-H   Oc1cccc(-c2cc[c]cc2)c1 + hydrogen atom ([H])     4.899
C-H   Oc1[c]c(-c2ccccc2)ccc1 + hydrogen atom ([H])     4.911
C-H   Oc1cc[c]c(-c2ccccc2)c1 + hydrogen atom ([H])     4.925
C-H   Oc1[c]ccc(-c2ccccc2)c1 + hydrogen atom ([H])     4.926
C-C   Oc1c[c]ccc1 + phenyl radical ([c]1ccccc1)        5.113

**Oc1cccc(C2CC2)c1**

bond  radicals formed                              bond dissociation enthalpy (eV)
O-H   [O]c1cccc(C2CC2)c1 + hydrogen atom ([H])     3.789
C-H   Oc1cccc([C]2CC2)c1 + hydrogen atom ([H])     4.238
C-H   Oc1cccc(C2[CH]C2)c1 + hydrogen atom ([H])    4.692
C-O   hydroxyl radical ([OH]) + [c]1cccc(C2CC2)c1  4.830
C-H   Oc1c[c]cc(C2CC2)c1 + hydrogen atom ([H])     4.880
C-C   Oc1c[c]ccc1 + [CH]1CC1                       4.884
C-H   Oc1[c]c(C2CC2)ccc1 + hydrogen atom ([H])     4.899
C-H   Oc1cc[c]c(C2CC2)c1 + hydrogen atom ([H])     4.908
C-H   Oc1[c]ccc(C2CC2)c1 + hydrogen atom ([H])     4.928

**Sc1cccc(Br)c1**

bond  radicals formed                         bond dissociation enthalpy (eV)
S-H   [S]c1cccc(Br)c1 + hydrogen atom ([H])   3.517
C-Br  Sc1c[c]ccc1 + bromine atom ([Br])       3.547
C-S   sulfanyl radical ([SH]) + Brc1c[c]ccc1  3.795
C-H   Sc1c[c]cc(Br)c1 + hydrogen atom ([H])   4.891
C-H   Sc1[c]ccc(Br)c1 + hydrogen atom ([H])   4.924
C-H   Sc1[c]c(Br)ccc1 + hydrogen atom ([H])   4.949
C-H   Sc1cc[c]c(Br)c1 + hydrogen atom ([H])   4.976

**c1ccc(Cc2cccc(C3CC3)c2)cc1**

bond  radicals formed                                      bond dissociation enthalpy (eV)
C-H   [CH](c1ccccc1)c1cccc(C2CC2)c1 + hydrogen atom ([H])  3.603
C-C   benzyl radical ([CH2]c1ccccc1) + [c]1cccc(C2CC2)c1   3.934
C-C   phenyl radical ([c]1ccccc1) + [CH2]c1cccc(C2CC2)c1   3.936
C-H   c1ccc(Cc2cccc([C]3CC3)c2)cc1 + hydrogen atom ([H])   4.244
C-H   [CH]1CC1c1cccc(Cc2ccccc2)c1 + hydrogen atom ([H])    4.737
C-H   [c]1c(Cc2ccccc2)cccc1C1CC1 + hydrogen atom ([H])     4.869
C-H   [c]1cc(Cc2ccccc2)cc(C2CC2)c1 + hydrogen atom ([H])   4.873
C-H   [c]1cccc(Cc2cccc(C3CC3)c2)c1 + hydrogen atom ([H])   4.877
C-H   [c]1ccccc1Cc1cccc(C2CC2)c1 + hydrogen atom ([H])     4.881
C-H   [c]1ccc(Cc2ccccc2)cc1C1CC1 + hydrogen atom ([H])     4.886
C-C   [c]1cccc(Cc2ccccc2)c1 + [CH]1CC1                     4.887
C-H   [c]1ccc(Cc2cccc(C3CC3)c2)cc1 + hydrogen atom ([H])   4.894
C-H   [c]1ccc(C2CC2)cc1Cc1ccccc1 + hydrogen atom ([H])     4.901

**Brc1cc(Cc2ccccc2)cc(C2CC2)c1**

bond  radicals formed                                         bond dissociation enthalpy (eV)
C-Br  bromine atom ([Br]) + [c]1cc(Cc2ccccc2)cc(C2CC2)c1      3.564
C-H   Brc1cc([CH]c2ccccc2)cc(C2CC2)c1 + hydrogen atom ([H])   3.646
C-C   [CH2]c1cc(Br)cc(C2CC2)c1 + phenyl radical ([c]1ccccc1)  3.938
C-C   Brc1c[c]cc(C2CC2)c1 + benzyl radical ([CH2]c1ccccc1)    3.942
C-H   Brc1cc(Cc2ccccc2)cc([C]2CC2)c1 + hydrogen atom ([H])    4.239
C-H   Brc1cc(Cc2ccccc2)cc(C2[CH]C2)c1 + hydrogen atom ([H])   4.697
C-H   Brc1cc(Cc2[c]cccc2)cc(C2CC2)c1 + hydrogen atom ([H])    4.877
C-H   Brc1cc(Cc2c[c]ccc2)cc(C2CC2)c1 + hydrogen atom ([H])    4.879
C-H   Brc1cc(Cc2ccccc2)[c]c(C2CC2)c1 + hydrogen atom ([H])    4.894
C-H   Brc1cc(Cc2cc[c]cc2)cc(C2CC2)c1 + hydrogen atom ([H])    4.896
C-C   Brc1c[c]cc(Cc2ccccc2)c1 + [CH]1CC1                      4.899
C-H   Brc1[c]c(C2CC2)cc(Cc2ccccc2)c1 + hydrogen atom ([H])    4.927
C-H   Brc1[c]c(Cc2ccccc2)cc(C2CC2)c1 + hydrogen atom ([H])    4.960